Bond lengths and angles of NC(=O)CCCC(=O)O (calculated, isolated molecules, atoms numbered as in the SMILES, hydrogens last)

bond: length (Å)
- N1-C2: 1.359
- C2=O3: 1.217
- C2-C4: 1.516
- C4-C5: 1.521
- C5-C6: 1.520
- C6-C7: 1.502
- C7=O8: 1.205
- C7-O9: 1.349

angle: value (degrees)
- N1-C2-O3: 122.0
- N1-C2-C4: 114.9
- O3-C2-C4: 123.1
- C2-C4-C5: 112.5
- C4-C5-C6: 113.4
- C5-C6-C7: 113.5
- C6-C7-O8: 126.3
- C6-C7-O9: 111.6
- O8-C7-O9: 122.1